# Acidities, computed (gas phase, 298.15 K, ±2 kJ/mol)

## CC(C)(C)c1ccc(O)nc1

{"ion_formed": "CC(C)(C)c1ccc([O-])nc1", "atom": "O", "deprotonation_enthalpy_kj_per_mol": 1460.1}

## CN(C)c1c[nH]c(=O)nc1N

{"ion_formed": "CN(C)c1c[n-]c(=O)nc1N", "atom": "N", "deprotonation_enthalpy_kj_per_mol": 1450.2}
{"ion_formed": "CN(C)c1c[nH]c(=O)nc1[NH-]", "atom": "N", "deprotonation_enthalpy_kj_per_mol": 1461.4}

## CCc1cc(NC(C)=O)ccc1C(C)(C)C

{"ion_formed": "CCc1cc([N-]C(C)=O)ccc1C(C)(C)C", "atom": "N", "deprotonation_enthalpy_kj_per_mol": 1459.8}
{"ion_formed": "[CH2-]C(=O)Nc1ccc(C(C)(C)C)c(CC)c1", "atom": "C", "deprotonation_enthalpy_kj_per_mol": 1537.9}

## O=C(O)CC(=O)OO[N+](=O)[O-]

{"ion_formed": "O=C(O)[CH-]C(=O)OO[N+](=O)[O-]", "atom": "C", "deprotonation_enthalpy_kj_per_mol": 1340.4}
{"ion_formed": "O=C([O-])CC(=O)OO[N+](=O)[O-]", "atom": "O", "deprotonation_enthalpy_kj_per_mol": 1367.1}

## C[Si](C)(C)CC(=O)OCS

{"ion_formed": "C[Si](C)(C)CC(=O)OC[S-]", "atom": "S", "deprotonation_enthalpy_kj_per_mol": 1437.9}
{"ion_formed": "C[Si](C)(C)[CH-]C(=O)OCS", "atom": "C", "deprotonation_enthalpy_kj_per_mol": 1483.3}